## Isomers, calculated (isolated molecules, 298.15 K, ±1.2 kJ/mol)

### C14H18BF2N3O2

| isomer | enthalpy above the lowest of these (kJ/mol) |
| --- | --- |
| OB(O)[C@H]1CC[C@]2(/C=N\c3ccnc(C(F)F)n3)CCC[C@@H]12 | 53.9 |
| OB(O)[C@H]1CC[C@]2(/C=N\c3ccnc(C(F)F)n3)CCC[C@H]12 | 25.3 |
| OB(O)[C@H]1CC[C@]2(/C=N/c3ccnc(C(F)F)n3)CCC[C@@H]12 | 36.8 |
| OB(O)[C@H]1CC[C@]2(/C=N/c3ccnc(C(F)F)n3)CCC[C@H]12 | 0.0 |

### C12H8F3NO2

| isomer | enthalpy above the lowest of these (kJ/mol) |
| --- | --- |
| N#Cc1ccc([C@H](O)/C=C/C(=O)C(F)(F)F)cc1 | 0.0 |
| N#Cc1ccc([C@H](O)/C=C\C(=O)C(F)(F)F)cc1 | 4.2 |

### C12H20O

| isomer | enthalpy above the lowest of these (kJ/mol) |
| --- | --- |
| C=C(CO/C=C/C1CCC1)C(C)C | 0.0 |
| C=C(CO/C=C\C1CCC1)C(C)C | 1.4 |